Calculated conformers (isolated molecules, atoms numbered as in the SMILES, hydrogens last, from a machine-learned potential, ±0.1 kcal/mol):

CSc1ncc(CN)cn1:

{"conformer": "1", "shape": "C1-S2-C3-N4 1°; C5-C6-C7-N8 -48°; C6-C7-N8-H17 -66°", "energy_above_the_lowest_kcal_per_mol": 0.00}
{"conformer": "2", "shape": "C1-S2-C3-N4 180°; C5-C6-C7-N8 87°; C6-C7-N8-H17 58°", "energy_above_the_lowest_kcal_per_mol": 0.34}

CSc1ncc(OC(C)=O)cn1:

{"conformer": "1", "shape": "C1-S2-C3-N4 -180°; C5-C6-O7-C8 -130°; C6-O7-C8-C9 177°", "energy_above_the_lowest_kcal_per_mol": 0.00}
{"conformer": "2", "shape": "C1-S2-C3-N4 0°; C5-C6-O7-C8 -126°; C6-O7-C8-C9 178°", "energy_above_the_lowest_kcal_per_mol": 0.01}
{"conformer": "3", "shape": "C1-S2-C3-N4 180°; C5-C6-O7-C8 -1°; C6-O7-C8-C9 -179°", "energy_above_the_lowest_kcal_per_mol": 1.27}
{"conformer": "4", "shape": "C1-S2-C3-N4 179°; C5-C6-O7-C8 88°; C6-O7-C8-C9 1°", "energy_above_the_lowest_kcal_per_mol": 4.76}

Cc1cnc(CN)nc1:

{"conformer": "1", "shape": "N4-C5-C6-N7 -149°; C5-C6-N7-H16 65°", "energy_above_the_lowest_kcal_per_mol": 0.00}
{"conformer": "2", "shape": "N4-C5-C6-N7 32°; C5-C6-N7-H16 -47°", "energy_above_the_lowest_kcal_per_mol": 0.64}

Cc1cnc(CO)nc1:

{"conformer": "1", "shape": "N4-C5-C6-O7 1°; C5-C6-O7-H16 -1°; hydrogen bond O7-H···N4 2.02 Å", "energy_above_the_lowest_kcal_per_mol": 0.00}
{"conformer": "2", "shape": "N4-C5-C6-O7 90°; C5-C6-O7-H16 180°", "energy_above_the_lowest_kcal_per_mol": 5.16}

Cc1cnc(Cc2ccccc2)nc1:

{"conformer": "1", "shape": "N4-C5-C6-C7 89°; C5-C6-C7-C8 88°", "energy_above_the_lowest_kcal_per_mol": 0.00}
{"conformer": "2", "shape": "N4-C5-C6-C7 -88°; C5-C6-C7-C8 84°", "energy_above_the_lowest_kcal_per_mol": 0.02}
{"conformer": "3", "shape": "N4-C5-C6-C7 -87°; C5-C6-C7-C8 82°", "energy_above_the_lowest_kcal_per_mol": 0.02}
{"conformer": "4", "shape": "N4-C5-C6-C7 87°; C5-C6-C7-C8 85°", "energy_above_the_lowest_kcal_per_mol": 0.02}
{"conformer": "5", "shape": "N4-C5-C6-C7 -93°; C5-C6-C7-C8 100°", "energy_above_the_lowest_kcal_per_mol": 0.04}

Cc1ncc(CO)cn1:

{"conformer": "1", "shape": "C4-C5-C6-O7 -54°; C5-C6-O7-H16 -59°", "energy_above_the_lowest_kcal_per_mol": 0.00}
{"conformer": "2", "shape": "C4-C5-C6-O7 161°; C5-C6-O7-H16 177°", "energy_above_the_lowest_kcal_per_mol": 0.77}